## Reaction enthalpies from bond strengths, calculated (gas phase, 298.15 K, bond dissociation enthalpies in kJ/mol, machine-learned potential, ±2 kJ/mol)

NC(=O)CC#CCCO + [H][H] -> NC=O + CC#CCCO
Broken: C-C in NC(=O)CC#CCCO 322.7, H-H in [H][H] 435.4
Formed: C-H in NC=O 392.6, C-H in CC#CCCO 381.4
ΔH = 758.1 - 774.0 = -15.9 kJ/mol

C#CCCC(Br)CF + Br -> FCC(Br)Br + C#CCC
Broken: C-C in C#CCCC(Br)CF 383.7, Br-H in Br 364.7
Formed: C-Br in FCC(Br)Br 273.1, C-H in C#CCC 428.2
ΔH = 748.4 - 701.3 = 47.1 kJ/mol

CC(=O)C1COC1=O + O -> CO + O=CC1COC1=O
Broken: C-C in CC(=O)C1COC1=O 369.9, O-H in O 496.4
Formed: C-O in CO 384.1, C-H in O=CC1COC1=O 381.9
ΔH = 866.3 - 766.0 = 100.3 kJ/mol

N#Cc1cnn[nH]1 + N -> Nc1cnn[nH]1 + C#N
Broken: C-C in N#Cc1cnn[nH]1 576.5, N-H in N 448.6
Formed: C-N in Nc1cnn[nH]1 458.9, C-H in C#N 528.3
ΔH = 1025.1 - 987.2 = 37.9 kJ/mol